Conformers of N#Cc1cc(Cc2ccccc2)no1, calculated (isolated molecules, atoms numbered as in the SMILES, hydrogens last, from a machine-learned potential, ±0.4 kJ/mol):

conformer	shape	ΔE (kJ/mol)
1	C4-C5-C6-C7 -58°; C5-C6-C7-C8 -63°	0.0
2	C4-C5-C6-C7 -55°; C5-C6-C7-C8 -66°	0.0
3	C4-C5-C6-C7 55°; C5-C6-C7-C8 70°	0.1